# Binding of pairs of molecules (computed, gas phase, best geometry found, against the relaxed molecules far apart, ±0.004 eV)

pair: interaction energy (eV)
- CCC(=O)SC with furan (c1ccoc1): -0.158
- O=N[C@@H](O)C[SiH3] with benzonitrile (N#Cc1ccccc1): -0.207
- CC(C)C(Cl)Cl with methylamine (CN): -0.226
- hydrosulfide ([SH-]) with dimethyl ether (COC): -0.327

23
CCC(=O)SC and c1ccoc1, interaction energy -0.158 eV
C 2.018 0.107 1.444
C 1.807 -1.174 0.653
C 1.232 -0.914 -0.720
O 1.368 0.120 -1.329
S 0.338 -2.294 -1.389
C -0.071 -1.601 -2.996
H 2.490 -0.117 2.399
H 2.653 0.795 0.892
H 1.069 0.605 1.634
H 1.156 -1.873 1.180
H 2.755 -1.693 0.493
H -0.630 -0.679 -2.870
H -0.678 -2.341 -3.510
H 0.836 -1.403 -3.559
C -1.781 0.445 0.447
C -1.150 1.694 0.134
C -1.611 2.581 1.048
O -2.481 1.983 1.907
C -2.570 0.683 1.523
H -1.657 -0.498 -0.057
H -0.438 1.885 -0.649
H -1.428 3.625 1.220
H -3.227 0.066 2.106

21
CC(C)C(Cl)Cl and CN, interaction energy -0.226 eV
C 1.446 -0.474 2.511
C 0.526 -0.823 1.352
C -0.935 -0.851 1.786
C 0.686 0.091 0.147
Cl 0.335 1.797 0.541
Cl 2.319 -0.031 -0.553
H 2.491 -0.472 2.208
H 1.201 0.509 2.912
H 1.322 -1.205 3.309
H 0.795 -1.814 0.974
H -1.080 -1.609 2.553
H -1.231 0.113 2.200
H -1.594 -1.079 0.948
H -0.011 -0.163 -0.647
C -0.405 1.014 -3.151
N -1.449 0.435 -2.300
H 0.168 0.211 -3.609
H -0.780 1.666 -3.944
H 0.278 1.590 -2.530
H -2.115 -0.076 -2.863
H -1.967 1.174 -1.843